Calculated proton affinities of O=C(C[N+](=O)[O-])OP(=O)(O)O (gas phase, 298.15 K, ±2 kJ/mol)

{"ion_formed": "O=C(C[N+](=O)[O-])OP(O)(O)=[OH+]", "atom": "O", "proton_affinity_kj_per_mol": 827.3}
{"ion_formed": "O=[N+]([O-])CC(=[OH+])OP(=O)(O)O", "atom": "O", "proton_affinity_kj_per_mol": 787.8}
{"ion_formed": "O=C(C[N+](=O)[O-])OP(=O)(O)[OH2+]", "atom": "O", "proton_affinity_kj_per_mol": 705.1}